Enthalpies of isomers (computed, isolated molecules, 298.15 K, ±1 kJ/mol)

C13H19N3O2S:

isomer: enthalpy above the lowest of these (kJ/mol)
Cn1cnc(OC(=O)[C@H]2C[C@@H]3CNCC[C@@H]3CS2)c1: 33
Cn1cnc(OC(=O)[C@H]2C[C@@H]3CNCC[C@H]3CS2)c1: 21
Cn1cnc(OC(=O)[C@H]2C[C@H]3CNCC[C@H]3CS2)c1: 7
Cn1cnc(OC(=O)[C@H]2C[C@H]3CNCC[C@@H]3CS2)c1: 0

C12H21F3O2P2:

CC(=O)C[P@](C)C[P@@](C)[C@H]1CCC[C@H]1OC(F)(F)F: 7
CC(=O)C[P@](C)C[P@](C)[C@@H]1CCC[C@H]1OC(F)(F)F: 5
CC(=O)C[P@](C)C[P@@](C)[C@H]1CCC[C@@H]1OC(F)(F)F: 4
CC(=O)C[P@](C)C[P@](C)[C@H]1CCC[C@@H]1OC(F)(F)F: 0

C6H13BO4:

OB(O)C[C@H](O)[C@H](O)C1CC1: 4
OB(O)C[C@H](O)[C@@H](O)C1CC1: 0

C4H7NO:

N/C=C/CC=O: 10
N/C=C\CC=O: 0